# Calculated conformers (isolated molecules, atoms numbered as in the SMILES, hydrogens last, from a machine-learned potential, ±0.1 kcal/mol)

## O=CN1C(=O)CC(=O)NC1=O

conformer: shape, energy above the lowest (kcal/mol)
1: O1-C2-N3-C4 -16°, 0.00
2: O1-C2-N3-C4 165°, 0.93

## C#C/C=C/[C@H]1C[C@@H]1C(C)C

1: C3-C4-C5-C6 14°; C6-C7-C8-C9 -152°, 0.00
2: C3-C4-C5-C6 -89°; C6-C7-C8-C9 -155°, 0.16
3: C3-C4-C5-C6 -33°; C6-C7-C8-C9 -154°, 0.28
4: C3-C4-C5-C6 12°; C6-C7-C8-C9 -27°, 1.45
5: C3-C4-C5-C6 -93°; C6-C7-C8-C9 -36°, 1.71

## C#C/C=C\[C@H]1C[C@H]1C(C)C

1: C3-C4-C5-C6 151°; C6-C7-C8-C9 151°, 0.00
2: C3-C4-C5-C6 8°; C6-C7-C8-C9 155°, 2.38
3: C3-C4-C5-C6 37°; C6-C7-C8-C9 158°, 2.46
4: C3-C4-C5-C6 162°; C6-C7-C8-C9 18°, 3.45

## OCc1nc(-c2ccccc2)co1

1: H14-O1-C2-C3 0°; O1-C2-C3-N4 -1°; N4-C5-C6-C7 176°; hydrogen bond O1-H···N4 2.15 Å, 0.00
2: H14-O1-C2-C3 -60°; O1-C2-C3-N4 -130°; N4-C5-C6-C7 0°, 1.42
3: H14-O1-C2-C3 -172°; O1-C2-C3-N4 -117°; N4-C5-C6-C7 -177°, 2.67

## CN(C)[C@H](Cl)CO

1: C1-N2-C4-Cl5 58°; N2-C4-C6-O7 -56°; C4-C6-O7-H17 39°, 0.00
2: C1-N2-C4-Cl5 65°; N2-C4-C6-O7 -171°; C4-C6-O7-H17 -60°, 0.28
3: C1-N2-C4-Cl5 68°; N2-C4-C6-O7 74°; C4-C6-O7-H17 54°, 0.78
4: C1-N2-C4-Cl5 68°; N2-C4-C6-O7 -56°; C4-C6-O7-H17 -166°, 3.04

## C#C[C@H](C)CC(=O)O

1: C2-C3-C5-C6 -167°; C3-C5-C6-O7 14°; C5-C6-O8-H16 -178°, 0.00
2: C2-C3-C5-C6 -67°; C3-C5-C6-O7 -29°; C5-C6-O8-H16 178°, 0.63
3: C2-C3-C5-C6 -178°; C3-C5-C6-O7 -124°; C5-C6-O8-H16 180°, 0.85
4: C2-C3-C5-C6 -58°; C3-C5-C6-O7 131°; C5-C6-O8-H16 179°, 1.08
5: C2-C3-C5-C6 59°; C3-C5-C6-O7 71°; C5-C6-O8-H16 178°, 2.02